# Bond strengths, calculated (gas phase, 298.15 K, ±0.02 eV)

## CC(C)c1ccc(S)o1

bond	radicals formed	bond dissociation enthalpy (eV)
S-H	CC(C)c1ccc([S])o1 + hydrogen atom, [H]	3.100
C-C	methyl radical, [CH3] + C[CH]c1ccc(S)o1	3.197
C-H	C[C](C)c1ccc(S)o1 + hydrogen atom, [H]	3.579
C-S	CC(C)c1cc[c]o1 + sulfanyl radical, [SH]	4.116
C-H	[CH2]C(C)c1ccc(S)o1 + hydrogen atom, [H]	4.438
C-C	isopropyl radical, C[CH]C + Sc1cc[c]o1	4.797
C-H	CC(C)c1[c]cc(S)o1 + hydrogen atom, [H]	5.184
C-H	CC(C)c1c[c]c(S)o1 + hydrogen atom, [H]	5.206

## 2-isopropylfuran, CC(C)c1ccco1

bond	radicals formed	bond dissociation enthalpy (eV)
C-C	methyl radical, [CH3] + C[CH]c1ccco1	3.211
C-H	C[C](C)c1ccco1 + hydrogen atom, [H]	3.590
C-H	[CH2]C(C)c1ccco1 + hydrogen atom, [H]	4.449
C-C	isopropyl radical, C[CH]C + [c]1ccco1	4.785
C-H	CC(C)c1cc[c]o1 + hydrogen atom, [H]	5.173
C-H	CC(C)c1c[c]co1 + hydrogen atom, [H]	5.190
C-H	CC(C)c1[c]cco1 + hydrogen atom, [H]	5.196